**Calculated geometry of C[C@@H](c1nn[nH]n1)S(C)(=O)=O, C4H8N4O2S (gas phase, Å, at the energy minimum)**

19
C[C@@H](c1nn[nH]n1)S(C)(=O)=O C4H8N4O2S
C 1.729 -0.776 -1.020
C 0.434 -0.684 -0.221
C 0.528 0.256 0.926
N -0.332 0.254 1.974
N 0.045 1.226 2.763
N 1.096 1.763 2.179
N 1.448 1.205 1.035
S -0.875 -0.163 -1.357
C -2.367 -0.396 -0.447
O -0.707 1.239 -1.607
O -0.868 -1.096 -2.446
H 1.995 0.199 -1.421
H 2.530 -1.110 -0.365
H 1.611 -1.480 -1.838
H 0.122 -1.664 0.141
H 1.591 2.541 2.580
H -3.158 -0.046 -1.107
H -2.490 -1.455 -0.236
H -2.335 0.188 0.467

Rotational constants (GHz): 1.946, 0.735, 0.641